## Calculated isomers (gas phase, 298.15 K)

### C18H27NO2S2 (±4 kJ/mol)

| isomer | ΔH relative to the lowest isomer listed (kJ/mol) |
| --- | --- |
| C[C@@H]1C[C@H](Cc2cscc2NC(=O)[C@H]2CC[C@H](CCO)CC2)S1 | 0.0 |
| CO[C@@H]1Cc2c(CCOC[C@H]3CCCCCS3)ccc(N)c2S1 | 57.2 |

### C14H16O2 (±1.1 kJ/mol)

| isomer | ΔH relative to the lowest isomer listed (kJ/mol) |
| --- | --- |
| O=C(/C=C/c1ccccc1)OCC1CCC1 | 0.0 |
| O=C(/C=C\c1ccccc1)OCC1CCC1 | 16.6 |

### C14H24FNO2 (±1.2 kJ/mol)

| isomer | ΔH relative to the lowest isomer listed (kJ/mol) |
| --- | --- |
| CCO[C@@H]1CC[C@]2(F)C[C@@](C)(NC(C)=O)CC[C@@H]12 | 0.0 |
| CCO[C@@H]1CC[C@@]2(F)C[C@](C)(NC(C)=O)CC[C@H]12 | 1.9 |
| CCO[C@@H]1CC[C@@]2(F)C[C@](C)(NC(C)=O)CC[C@@H]12 | 3.1 |
| CCO[C@@H]1CC[C@@]2(F)C[C@@](C)(NC(C)=O)CC[C@H]12 | 8.8 |

### C12H16N2O (±3 kJ/mol)

| isomer | ΔH relative to the lowest isomer listed (kJ/mol) |
| --- | --- |
| Nc1ccccc1C(=O)[C@@H]1CCCNC1 | 0.0 |
| CC(=O)Nc1cccc(/C=C/N(C)C)c1 | 39.6 |
| N[C@@H](C(=O)NCc1ccccc1)C1CC1 | 62.6 |